Deprotonation enthalpies (calculated, isolated molecules, 298.15 K, ±0.02 eV)

NC(=O)Cn1ncnn1:

ion formed	atom	deprotonation enthalpy (eV)
[NH-]C(=O)Cn1ncnn1	N	15.053
NC(=O)[CH-]n1ncnn1	C	15.143

NC(=O)N(N)C1CCC1:

ion formed	atom	deprotonation enthalpy (eV)
[NH-]C(=O)N(N)C1CCC1	N	15.516
[NH-]N(C(N)=O)C1CCC1	N	16.138

NC(=O)N1CCNC1:

ion formed	atom	deprotonation enthalpy (eV)
[NH-]C(=O)N1CCNC1	N	15.647
NC(=O)N1CC[N-]C1	N	16.281

NC(=O)Nc1ccns1:

ion formed	atom	deprotonation enthalpy (eV)
NC(=O)[N-]c1ccns1	N	14.465
[NH-]C(=O)Nc1ccns1	N	14.853

NC(=O)Nc1nnno1:

ion formed	atom	deprotonation enthalpy (eV)
NC(=O)[N-]c1nnno1	N	14.247
[NH-]C(=O)Nc1nnno1	N	14.874

NC(=O)Oc1cnns1:

ion formed	atom	deprotonation enthalpy (eV)
[NH-]C(=O)Oc1cnns1	N	14.562

NC(=O)SC1CC1S:

ion formed	atom	deprotonation enthalpy (eV)
[NH-]C(=O)SC1CC1S	N	15.044
NC(=O)SC1CC1[S-]	S	15.051